Reaction enthalpies from bond strengths (computed, isolated molecules, 298.15 K, bond dissociation enthalpies in kJ/mol, from a machine-learned potential, ±1.8 kJ/mol):

C1CNC1 + BrBr (bromine) -> BrC1CCN1 + Br (hydrogen bromide); broken C-H in C1CNC1 397.2, Br-Br in BrBr (bromine) 192.5; formed C-Br in BrC1CCN1 298.9, H-Br in Br (hydrogen bromide) 364.7; ΔH 589.7 - 663.6 = -73.9 kJ/mol

C=CC1CCN1 + C (methane) -> C=C(C)C1CCN1 + [H][H] (hydrogen); broken C-H in C=CC1CCN1 454.6, C-H in C (methane) 438.0; formed C-C in C=C(C)C1CCN1 420.0, H-H in [H][H] (hydrogen) 435.4; ΔH 892.6 - 855.4 = 37.2 kJ/mol

CC(=O)OC1CCN1 + F (hydrogen fluoride) -> CF (fluoromethane) + O=COC1CCN1; broken C-C in CC(=O)OC1CCN1 394.8, F-H in F (hydrogen fluoride) 570.3; formed C-F in CF (fluoromethane) 461.5, C-H in O=COC1CCN1 414.0; ΔH 965.1 - 875.5 = 89.6 kJ/mol